**Electron affinities of radicals, calculated (isolated molecules, 298.15 K, from a machine-learned potential, ±1.8 kJ/mol)**

radical: anion, electron affinity (kJ/mol)
CSC1=CN=C[N]1: CSc1cnc[n-]1, 239